**Computed bond strengths (gas phase, 298.15 K, some bonds left out, machine-learned potential, ±0.5 kcal/mol)**

CCC1COC(C(F)(F)F)C1

bond: radicals formed, bond dissociation enthalpy (kcal/mol)
- C-C: [CH2]C + FC(F)(F)C1C[CH]CO1, 87.7
- C-C: [CH3] + [CH2]C1COC(C(F)(F)F)C1, 89.5
- C-H: CCC1CO[C](C(F)(F)F)C1 + [H], 94.5
- C-C: CCC1C[CH]OC1 + F[C](F)F, 94.8
- C-H: CCC1[CH]OC(C(F)(F)F)C1 + [H], 95.0
- C-H: CC[C]1COC(C(F)(F)F)C1 + [H], 97.3
- C-H: C[CH]C1COC(C(F)(F)F)C1 + [H], 98.9
- C-H: CCC1[CH]C(C(F)(F)F)OC1 + [H], 99.2
- C-H: [CH2]CC1COC(C(F)(F)F)C1 + [H], 101.5
- C-F: CCC1COC([C](F)F)C1 + [F], 127.8

COc1ccc([SiH2]CB(O)O)cc1

- C-O: [CH3] + [O]c1ccc([SiH2]CB(O)O)cc1, 66.5
- C-Si: COc1ccc([SiH2])cc1 + [CH2]B(O)O, 86.9
- Si-H: COc1ccc([SiH]CB(O)O)cc1 + [H], 91.1
- C-H: [CH2]Oc1ccc([SiH2]CB(O)O)cc1 + [H], 98.0
- C-H: COc1ccc([SiH2][CH]B(O)O)cc1 + [H], 99.2
- C-O: C[O] + OB(O)C[SiH2]c1cc[c]cc1, 102.4
- C-Si: COc1cc[c]cc1 + OB(O)C[SiH2], 102.6
- C-B: [CH2][SiH2]c1ccc(OC)cc1 + O[B]O, 106.7
- C-H: COc1c[c]c([SiH2]CB(O)O)cc1 + [H], 110.7
- C-H: COc1[c]cc([SiH2]CB(O)O)cc1 + [H], 112.4
- O-H: COc1ccc([SiH2]CB([O])O)cc1 + [H], 114.7
- B-O: COc1ccc([SiH2]C[B]O)cc1 + [OH], 149.9

CC#CCBC(N)=O

- C-N: CC#CCB[C]=O + [NH2], 71.0
- C-H: CC#C[CH]BC(N)=O + [H], 81.7
- C-H: [CH2]C#CCBC(N)=O + [H], 90.0
- C-B: [BH]CC#CC + N[C]=O, 97.0
- B-H: CC#CC[B]C(N)=O + [H], 103.8
- N-H: CC#CCBC([NH])=O + [H], 115.0
- C-C: [C]#CC + [CH2]BC(N)=O, 118.0
- C-C: [CH3] + [C]#CCBC(N)=O, 123.7

C=C(CN)COC=CCN

- C-O: [CH2]C(=C)CN + NCC=C[O], 49.6
- C-N: [CH2]C=COCC(=C)CN + [NH2], 69.8
- C-N: [CH2]C(=C)COC=CCN + [NH2], 72.6
- C-H: C=C([CH]N)COC=CCN + [H], 78.8
- C-H: C=C(CN)COC=C[CH]N + [H], 79.3
- C-H: C=C([CH]OC=CCN)CN + [H], 85.1
- C-C: C=[C]COC=CCN + [CH2]N, 93.0
- C-C: [CH]=COCC(=C)CN + [CH2]N, 94.4
- C-C: C=[C]CN + [CH2]OC=CCN, 96.6
- C-O: C=C(CN)C[O] + [CH]=CCN, 99.8
- N-H: C=C(C[NH])COC=CCN + [H], 99.8
- N-H: C=C(CN)COC=CC[NH] + [H], 100.5
- C-H: C=C(CN)CO[C]=CCN + [H], 109.2
- C-H: C=C(CN)COC=[C]CN + [H], 110.1
- C-H: [CH]=C(CN)COC=CCN + [H], 112.1

CS(=O)(=O)COC(=O)CC(N)=O

- C-S: C[S](=O)=O + [CH2]OC(=O)CC(N)=O, 68.0
- C-S: [CH3] + NC(=O)CC(=O)OC[S](=O)=O, 73.0
- C-C: [CH2]C(=O)OCS(C)(=O)=O + N[C]=O, 84.7
- C-O: [CH2]S(C)(=O)=O + NC(=O)CC([O])=O, 90.4
- C-C: CS(=O)(=O)CO[C]=O + [CH2]C(N)=O, 92.9
- C-H: CS(=O)(=O)COC(=O)[CH]C(N)=O + [H], 95.2
- C-H: CS(=O)(=O)[CH]OC(=O)CC(N)=O + [H], 100.2
- C-O: CS(=O)(=O)C[O] + NC(=O)C[C]=O, 101.5
- C-N: CS(=O)(=O)COC(=O)C[C]=O + [NH2], 102.3
- C-H: [CH2]S(=O)(=O)COC(=O)CC(N)=O + [H], 104.8
- N-H: CS(=O)(=O)COC(=O)CC([NH])=O + [H], 114.0

N#CCC(=O)C=CCBr

- C-Br: [CH2]C=CC(=O)CC#N + [Br], 51.5
- C-C: [CH2]C#N + O=[C]C=CCBr, 74.4
- C-H: N#CCC(=O)C=C[CH]Br + [H], 81.7
- C-H: N#C[CH]C(=O)C=CCBr + [H], 88.9
- C-C: N#CC[C]=O + [CH]=CCBr, 98.5
- C-C: [CH]=CC(=O)CC#N + [CH2]Br, 100.6
- C-H: N#CCC(=O)C=[C]CBr + [H], 108.9
- C-H: N#CCC(=O)[C]=CCBr + [H], 109.6
- C-C: [C]#N + [CH2]C(=O)C=CCBr, 111.8